Enthalpies of isomers, calculated (isolated molecules, 298.15 K)

**C4H9NO2Si (±0.016 eV)**

isomer,enthalpy above the lowest of these (eV)
O=C(O)C[C@H]1N[C@@H]1[SiH3],0.491
CC(=O)O[C@H]1C[N@]1[SiH3],0.294
NC(=O)[C@H](O)/C=C/[SiH3],0.000

**C8H18N2O (±0.02 eV)**

isomer,enthalpy above the lowest of these (eV)
COC/C=C/N(C)CN(C)C,2.158
CN[C@H]1C[C@@H](C)N[C@H](OC)C1,0.757
CC(C)(C)CN(C=O)CCN,0.000

**C9H9NO (±0.009 eV)**

isomer,enthalpy above the lowest of these (eV)
O/C=C\C=N/c1ccccc1,0.173
O/C=C/C=N\c1ccccc1,0.090
O/C=C/C=N/c1ccccc1,0.000

**C13H15F2N3O4S (±0.014 eV)**

isomer,enthalpy above the lowest of these (eV)
Cc1cncc2cc([C@H](O)[C@H](O)S(N)(=O)=O)cc(NC(F)F)c12,0.017
Cc1cncc2cc([C@H](O)[C@@H](O)S(N)(=O)=O)cc(NC(F)F)c12,0.000

**C9H12BNO2 (±0.02 eV)**

isomer,enthalpy above the lowest of these (eV)
CB(C)Cc1ccc([N+](=O)[O-])cc1,5.616
COC(=O)CBc1ccc(N)cc1,3.134
OB(O)[C@H]1N[C@H]1Cc1ccccc1,1.045
OB(O)[C@H]1CC[C@@H]1c1ccncc1,1.033
Cc1ccc([C@H]2N[C@@H]2B(O)O)cc1,0.940
Nc1ccc([C@H]2C[C@H]2B(O)O)cc1,0.680
C/N=C(\Cc1ccccc1)B(O)O,0.643
OB(O)C/N=C/Cc1ccccc1,0.605
N=C(CCc1ccccc1)B(O)O,0.385
Cc1ccc(/C=N/CB(O)O)cc1,0.384
Nc1ccc(/C=C/CB(O)O)cc1,0.356
OB(O)c1ccc2c(n1)CCCC2,0.000

**C13H19N3OS2 (±0.013 eV)**

isomer,enthalpy above the lowest of these (eV)
O/N=C\[C@H]1N[C@@H](CSc2cccnc2)CCCCS1,0.045
O/N=C\[C@H]1N[C@H](CSc2cccnc2)CCCCS1,0.028
O/N=C/[C@H]1N[C@H](CSc2cccnc2)CCCCS1,0.002
O/N=C/[C@H]1N[C@@H](CSc2cccnc2)CCCCS1,0.000